## Calculated deprotonation enthalpies (isolated molecules, 298.15 K, from a machine-learned potential, ±0.02 eV)

### CC(=O)c1cccc(C#N)c1

| ion formed | atom | deprotonation enthalpy (eV) |
| --- | --- | --- |
| [CH2-]C(=O)c1cccc(C#N)c1 | C | 15.293 |

### CC(=O)c1cccc(C(C)(C)C)c1

| ion formed | atom | deprotonation enthalpy (eV) |
| --- | --- | --- |
| [CH2-]C(=O)c1cccc(C(C)(C)C)c1 | C | 15.723 |

### CC(=O)c1cccc(C(C)=O)c1

| ion formed | atom | deprotonation enthalpy (eV) |
| --- | --- | --- |
| [CH2-]C(=O)c1cccc(C(C)=O)c1 | C | 15.457 |

### CC(=O)c1cccc(CO)c1

| ion formed | atom | deprotonation enthalpy (eV) |
| --- | --- | --- |
| [CH2-]C(=O)c1cccc(CO)c1 | C | 15.598 |
| CC(=O)c1cccc(C[O-])c1 | O | 15.713 |

### CC(=O)c1cccc(S(C)(=O)=O)c1

| ion formed | atom | deprotonation enthalpy (eV) |
| --- | --- | --- |
| [CH2-]C(=O)c1cccc(S(C)(=O)=O)c1 | C | 15.319 |
| [CH2-]S(=O)(=O)c1cccc(C(C)=O)c1 | C | 15.520 |